# Calculated bond strengths (isolated molecules, 298.15 K, ±0.5 kcal/mol)

## NCCNS(=O)(=O)CN

bond	radicals formed	bond dissociation enthalpy (kcal/mol)
C-S	NCCN[S](=O)=O + [CH2]N	67.9
N-S	[NH]CCN + NC[S](=O)=O	73.1
C-C	[CH2]N + [CH2]NS(=O)(=O)CN	79.7
C-N	[NH2] + [CH2]CNS(=O)(=O)CN	87.6
C-N	[CH2]S(=O)(=O)NCCN + [NH2]	89.2
C-N	[CH2]CN + [NH]S(=O)(=O)CN	90.5
C-H	N[CH]S(=O)(=O)NCCN + [H]	91.9
C-H	N[CH]CNS(=O)(=O)CN + [H]	92.7
C-H	NC[CH]NS(=O)(=O)CN + [H]	94.4
N-H	NCC[N]S(=O)(=O)CN + [H]	100.3
N-H	[NH]CCNS(=O)(=O)CN + [H]	100.8
N-H	[NH]CS(=O)(=O)NCCN + [H]	102.4

## NCCNS(=O)(=O)CO

bond	radicals formed	bond dissociation enthalpy (kcal/mol)
C-S	NCCN[S](=O)=O + [CH2]O	71.4
N-S	[NH]CCN + O=[S](=O)CO	76.5
C-C	[CH2]N + [CH2]NS(=O)(=O)CO	80.9
C-N	[NH2] + [CH2]CNS(=O)(=O)CO	89.1
C-H	NCCNS(=O)(=O)[CH]O + [H]	92.3
C-H	N[CH]CNS(=O)(=O)CO + [H]	92.6
C-N	[CH2]CN + [NH]S(=O)(=O)CO	93.9
C-H	NC[CH]NS(=O)(=O)CO + [H]	94.0
C-O	[CH2]S(=O)(=O)NCCN + [OH]	97.0
N-H	[NH]CCNS(=O)(=O)CO + [H]	101.1
N-H	NCC[N]S(=O)(=O)CO + [H]	104.0
O-H	NCCNS(=O)(=O)C[O] + [H]	108.3

## NCCNS(=O)(=O)CS

bond	radicals formed	bond dissociation enthalpy (kcal/mol)
C-S	NCCN[S](=O)=O + [CH2]S	67.3
C-S	[CH2]S(=O)(=O)NCCN + [SH]	76.6
N-S	[NH]CCN + O=[S](=O)CS	77.2
C-C	[CH2]N + [CH2]NS(=O)(=O)CS	80.0
S-H	NCCNS(=O)(=O)C[S] + [H]	88.9
C-N	[NH2] + [CH2]CNS(=O)(=O)CS	89.0
C-H	N[CH]CNS(=O)(=O)CS + [H]	92.4
C-N	[CH2]CN + [NH]S(=O)(=O)CS	93.1
C-H	NCCNS(=O)(=O)[CH]S + [H]	93.5
C-H	NC[CH]NS(=O)(=O)CS + [H]	94.6
N-H	[NH]CCNS(=O)(=O)CS + [H]	100.6
N-H	NCC[N]S(=O)(=O)CS + [H]	103.0

## NCCS(=O)(=O)NCF

bond	radicals formed	bond dissociation enthalpy (kcal/mol)
N-S	NCC[S](=O)=O + [NH]CF	74.6
C-S	[CH2]CN + O=[S](=O)NCF	76.9
C-N	[NH2] + [CH2]CS(=O)(=O)NCF	85.0
C-C	[CH2]N + [CH2]S(=O)(=O)NCF	85.5
C-H	N[CH]CS(=O)(=O)NCF + [H]	88.0
C-N	[NH]S(=O)(=O)CCN + [CH2]F	94.9
C-H	NC[CH]S(=O)(=O)NCF + [H]	99.2
C-H	NCCS(=O)(=O)N[CH]F + [H]	100.5
N-H	[NH]CCS(=O)(=O)NCF + [H]	100.7
N-H	NCCS(=O)(=O)[N]CF + [H]	105.5
C-F	[CH2]NS(=O)(=O)CCN + [F]	110.7

## NCCS(=O)(=O)NCN

bond	radicals formed	bond dissociation enthalpy (kcal/mol)
N-S	NCC[S](=O)=O + [NH]CN	75.4
C-S	[CH2]CN + NCN[S](=O)=O	75.8
C-N	[CH2]NS(=O)(=O)CCN + [NH2]	83.8
C-N	[NH]S(=O)(=O)CCN + [CH2]N	85.8
C-N	[NH2] + [CH2]CS(=O)(=O)NCN	86.3
C-C	[CH2]N + [CH2]S(=O)(=O)NCN	87.4
C-H	N[CH]CS(=O)(=O)NCN + [H]	90.1
C-H	N[CH]NS(=O)(=O)CCN + [H]	93.0
C-H	NC[CH]S(=O)(=O)NCN + [H]	101.1
N-H	[NH]CCS(=O)(=O)NCN + [H]	101.8
N-H	NCCS(=O)(=O)[N]CN + [H]	102.7
N-H	[NH]CNS(=O)(=O)CCN + [H]	103.5

## NCCS(=O)(=O)NCO

bond	radicals formed	bond dissociation enthalpy (kcal/mol)
N-S	NCC[S](=O)=O + [NH]CO	75.7
C-S	[CH2]CN + O=[S](=O)NCO	77.2
C-N	[NH2] + [CH2]CS(=O)(=O)NCO	84.8
C-C	[CH2]N + [CH2]S(=O)(=O)NCO	85.0
C-H	N[CH]CS(=O)(=O)NCO + [H]	88.7
C-N	[NH]S(=O)(=O)CCN + [CH2]O	90.9
C-O	[CH2]NS(=O)(=O)CCN + [OH]	93.3
C-H	NCCS(=O)(=O)N[CH]O + [H]	96.3
N-H	[NH]CCS(=O)(=O)NCO + [H]	99.8
C-H	NC[CH]S(=O)(=O)NCO + [H]	100.5
N-H	NCCS(=O)(=O)[N]CO + [H]	106.3
O-H	NCCS(=O)(=O)NC[O] + [H]	107.2